## Geometry (computed, isolated molecules, Å, at the energy minimum)

27
C13H12O2
C 0.20 -0.80 -0.07
H 0.94 -2.12 -3.10
O -1.96 -3.62 -1.92
H -2.91 -3.68 -1.81
C -0.11 2.50 3.01
C 0.46 0.55 -0.33
C 0.89 0.92 -1.60
C 0.29 1.60 0.69
H -1.08 2.39 3.50
C 0.05 1.41 1.99
H 0.46 -3.49 0.21
H 0.64 2.38 3.79
H 0.39 2.62 0.33
H 1.09 1.96 -1.81
C 0.07 4.97 2.01
C 0.38 -1.76 -1.06
C 1.07 -0.04 -2.60
O -2.11 -3.33 0.29
C 0.06 -3.21 -0.76
H -0.03 0.41 2.39
H 1.41 0.26 -3.58
H 0.15 5.95 1.62
H -0.17 -1.11 0.90
C -1.43 -3.40 -0.70
C 0.81 -1.38 -2.33
C -0.01 3.86 2.47
H 0.48 -3.85 -1.53

Structure: C#CC/C=C/c1cccc(CC(=O)O)c1

27
C13H12O2
O 1.94 -1.41 0.88
H -0.45 -2.01 2.84
H 2.97 -1.96 2.83
C -0.87 -1.00 0.98
C -1.86 -1.91 0.61
C 0.21 1.91 -2.21
C 2.39 2.94 0.35
H 0.26 2.76 -2.88
C -1.00 1.40 -1.94
H 1.45 0.39 -1.32
H -2.07 -2.76 1.25
H 0.13 0.82 0.47
C 2.01 2.25 -0.56
O 2.05 -1.82 3.08
C 1.39 -1.48 1.94
H -1.85 1.83 -2.46
C -1.30 0.28 -1.04
C -2.59 -1.71 -0.56
C -0.62 0.10 0.16
C -2.31 -0.63 -1.38
H 2.27 1.44 -2.47
H -2.87 -0.49 -2.29
H 2.72 3.55 1.15
H -0.08 -0.30 2.85
H -3.36 -2.41 -0.83
C 1.53 1.42 -1.67
C -0.06 -1.19 2.23

Structure: C#CC/C=C\c1cccc(CC(=O)O)c1

26
C12H13N
C 2.25 1.04 -0.90
C 1.40 1.28 1.47
H 3.37 1.65 0.90
H 2.83 1.77 -1.47
C 0.02 0.85 1.22
C -1.56 -0.69 0.19
C -2.36 1.14 1.55
H 1.63 1.60 2.48
H -0.32 -1.68 -2.06
C 2.39 1.34 0.57
H -0.85 2.41 2.41
H 1.21 1.14 -1.20
H -1.71 -0.97 -2.49
H -3.63 -0.28 0.56
C -1.81 -1.90 -0.68
H -2.88 -2.11 -0.71
H -3.18 1.70 1.98
C 2.72 -0.30 -1.26
C -2.61 0.03 0.75
H 3.41 -2.40 -1.78
H -1.33 -2.78 -0.23
C -1.05 1.55 1.79
C 3.08 -1.42 -1.54
C -0.25 -0.28 0.44
H 0.57 -0.86 0.05
N -1.33 -1.80 -2.05

Structure: C#CC/C=C\c1cccc(CN)c1

28
C14H14
H -3.76 -1.48 -0.89
H 6.80 0.18 -1.67
C -3.68 -0.26 0.87
H -4.14 0.07 2.90
C 4.55 0.30 -1.90
C -2.24 -0.10 1.07
C 2.12 0.19 1.62
C 5.75 0.24 -1.77
H 0.16 -0.07 2.43
H 3.98 0.42 0.56
C 0.75 0.03 1.53
H -5.27 -0.64 -0.51
C 3.10 0.39 -2.06
C 2.31 0.25 -0.78
H -5.58 -0.25 1.79
H -1.64 -0.35 -0.92
C 2.91 0.30 0.48
C -1.32 -0.18 0.10
H 0.46 0.04 -1.84
H 2.86 1.34 -2.53
C -4.19 -0.55 -0.51
C -4.52 -0.14 1.91
C 0.13 -0.02 0.27
H -3.91 0.25 -1.21
H 2.59 0.22 2.60
H -1.94 0.10 2.10
C 0.93 0.08 -0.86
H 2.78 -0.39 -2.76

Structure: C#CCc1cccc(/C=C/C(=C)C)c1

28
C14H14
H 1.02 1.85 -0.07
C -1.37 0.49 0.39
H 1.99 1.72 -3.51
C -1.02 1.46 -1.93
C 0.47 -2.65 1.55
H -1.56 1.85 -2.79
C -0.28 -1.34 1.57
H 0.26 1.83 -4.18
H -0.31 -1.20 3.71
H -0.42 -1.18 -0.56
C 1.37 1.28 -0.94
H -0.24 -3.47 1.41
C 0.43 1.45 -2.10
H 1.45 0.24 -0.63
H 3.03 -2.77 -1.16
C -1.72 1.06 1.62
C 0.92 1.68 -3.33
C -0.61 -0.74 2.78
C 2.30 -2.74 -0.38
C -1.78 1.12 -0.87
H -1.59 0.91 3.75
H 0.94 -2.81 2.52
C -1.33 0.45 2.80
H -2.27 1.99 1.63
H -2.85 1.32 -0.96
H 2.36 1.64 -1.21
C -0.67 -0.72 0.38
C 1.48 -2.72 0.50

Structure: C#CCc1cccc(/C=C\C(=C)C)c1

27
C13H12O2
H 3.48 2.10 5.82
H -0.46 -1.57 3.22
H 1.55 3.18 2.25
H 1.23 1.65 -0.10
O -0.89 -0.22 -4.01
C 3.09 2.13 4.83
C 0.74 0.17 2.90
C 2.11 2.25 2.35
H -1.77 -2.13 -5.55
C -1.22 -1.00 -1.77
C 1.22 1.09 1.97
C 2.65 2.18 3.71
H -1.10 -1.81 0.86
H -3.03 -0.91 -5.32
C -0.33 -0.17 -1.21
H 1.03 0.27 3.93
O -2.38 -1.85 -3.59
H -3.43 -2.64 -5.12
C 0.01 -0.08 0.21
C 0.86 0.94 0.63
C -0.46 -1.00 1.16
C -1.45 -0.96 -3.23
C -0.10 -0.86 2.49
H 2.95 2.31 1.65
H -1.79 -1.72 -1.21
H 0.18 0.52 -1.88
C -2.67 -1.88 -4.99

Structure: C#CCc1cccc(/C=C/C(=O)OC)c1